**Effects of one substituent, computed (gas phase, 298.15 K, ±2 kJ/mol)**

**Bond dissociation enthalpy**

| substituent | molecule | product | bond dissociation enthalpy (kJ/mol) |
| --- | --- | --- | --- |
| nitro | O=[N+]([O-])COCOCS | O=[N+]([O-])CO[CH]OCS + [H] | 417 |
| difluoromethyl | FC(F)COCOCS | FC(F)CO[CH]OCS + [H] | 419 |
| H | COCOCS | CO[CH]OCS + [H] | 410 |
| 4-cyanophenyl | N#Cc1ccc(COCOCS)cc1 | N#Cc1ccc(CO[CH]OCS)cc1 + [H] | 410 |
| mercapto | SCOCOCS | SCO[CH]OCS + [H] | 411 |

| substituent | molecule | product | bond dissociation enthalpy (kJ/mol) |
| --- | --- | --- | --- |
| allyl | C=CCNC(=O)O | C=CC[NH] + O=[C]O | 426 |
| isopropyl | CC(C)NC(=O)O | CC(C)[NH] + O=[C]O | 428 |
| ethyl | CCNC(=O)O | CC[NH] + O=[C]O | 425 |
| aminomethyl | NCNC(=O)O | [NH]CN + O=[C]O | 427 |
| cyclopropyl | O=C(O)NC1CC1 | O=[C]O + [NH]C1CC1 | 401 |

**Proton affinity**

| substituent | molecule | product | proton affinity (kJ/mol) |
| --- | --- | --- | --- |
| trifluoromethyl | NCC(=O)Nc1cccc(C(F)(F)F)c1 | NCC(=[OH+])Nc1cccc(C(F)(F)F)c1 | 893 |
| H | NCC(=O)Nc1ccccc1 | NCC(=[OH+])Nc1ccccc1 | 920 |
| tert-butyl | CC(C)(C)c1cccc(NC(=O)CN)c1 | CC(C)(C)c1cccc(NC(=[OH+])CN)c1 | 923 |
| mercapto | NCC(=O)Nc1cccc(S)c1 | NCC(=[OH+])Nc1cccc(S)c1 | 910 |
| methylsulfonyl | CS(=O)(=O)c1cccc(NC(=O)CN)c1 | CS(=O)(=O)c1cccc(NC(=[OH+])CN)c1 | 892 |